# Conformers, calculated (gas phase, atoms numbered as in the SMILES, hydrogens last, machine-learned potential, ±0.1 kcal/mol)

## C[C@]1(F)C[C@H]2[C@@H](NCCCS[C@H]2[N+](=O)[O-])[C@@H]1NO

conformer: shape | energy above the lowest (kcal/mol)
1: S11-C12-N13-O14 -141°; C6-C16-N17-O18 -70°; C16-N17-O18-H36 124° | 0.00
2: S11-C12-N13-O14 -146°; C6-C16-N17-O18 -64°; C16-N17-O18-H36 126° | 1.66
3: S11-C12-N13-O14 35°; C6-C16-N17-O18 158°; C16-N17-O18-H36 130° | 1.73
4: S11-C12-N13-O14 -144°; C6-C16-N17-O18 68°; C16-N17-O18-H36 122°; hydrogen bond N7-H···O18 2.15 Å | 2.48
5: S11-C12-N13-O14 -139°; C6-C16-N17-O18 -42°; C16-N17-O18-H36 -129° | 2.87

## C[C@]1(F)C[C@@H]2[C@H](NCCCS[C@H]2[N+](=O)[O-])[C@@H]1NO

1: S11-C12-N13-O14 -98°; C6-C16-N17-O18 161°; C16-N17-O18-H36 132°; hydrogen bond N17-H···N7 2.28 Å | 0.00
2: S11-C12-N13-O14 76°; C6-C16-N17-O18 -39°; C16-N17-O18-H36 60°; hydrogen bond O18-H···N7 2.02 Å | 1.35
3: S11-C12-N13-O14 72°; C6-C16-N17-O18 176°; C16-N17-O18-H36 -125° | 1.84
4: S11-C12-N13-O14 -103°; C6-C16-N17-O18 -75°; C16-N17-O18-H36 137° | 2.40

## N[C@H](C=O)C(=O)NCc1ccncc1

1: H15-N1-C2-C3 -130°; N1-C2-C3-O4 8°; N1-C2-C5-O6 -173°; C2-C5-N7-C8 -180°; C5-N7-C8-C9 94°; hydrogen bond N1-H···O4 2.15 Å; hydrogen bond N7-H···N1 2.15 Å | 0.00
2: H15-N1-C2-C3 -130°; N1-C2-C3-O4 8°; N1-C2-C5-O6 -173°; C2-C5-N7-C8 -178°; C5-N7-C8-C9 91°; hydrogen bond N1-H···O4 2.16 Å; hydrogen bond N7-H···N1 2.15 Å | 0.02
3: H15-N1-C2-C3 -11°; N1-C2-C3-O4 9°; N1-C2-C5-O6 -177°; C2-C5-N7-C8 177°; C5-N7-C8-C9 -95°; hydrogen bond N1-H···O4 2.15 Å; hydrogen bond N7-H···N1 2.15 Å | 0.11
4: H15-N1-C2-C3 -129°; N1-C2-C3-O4 8°; N1-C2-C5-O6 -177°; C2-C5-N7-C8 178°; C5-N7-C8-C9 -99°; hydrogen bond N1-H···O4 2.15 Å; hydrogen bond N7-H···N1 2.15 Å | 0.15
5: H15-N1-C2-C3 -131°; N1-C2-C3-O4 8°; N1-C2-C5-O6 -175°; C2-C5-N7-C8 179°; C5-N7-C8-C9 -180°; hydrogen bond N1-H···O4 2.15 Å | 1.39